Deprotonation enthalpies of O=C(C=CO)Cc1ccc(Cl)cc1 (calculated, isolated molecules, 298.15 K, from a machine-learned potential, ±2 kJ/mol)

| ion formed | atom | deprotonation enthalpy (kJ/mol) |
| --- | --- | --- |
| O=C(C=C[O-])Cc1ccc(Cl)cc1 | O | 1395.1 |
| O=C(C=CO)[CH-]c1ccc(Cl)cc1 | C | 1408.4 |